# Geometry (computed, gas phase, Å, at the energy minimum)

25
C10H13NO
C -0.854 1.515 -3.253
C 0.964 -0.158 0.481
C -1.196 1.586 -0.834
H -1.382 0.915 0.001
H -0.446 2.318 -0.515
C 0.593 -0.963 1.635
H 0.098 -0.816 -2.822
H 1.874 1.600 -0.239
H -0.576 -2.652 0.929
H -0.662 -3.270 3.607
H 1.138 -1.753 -0.986
O 0.994 -0.550 2.873
H -2.118 2.113 -1.077
N -0.798 0.821 -1.987
H -0.089 2.296 -3.335
C 0.711 -0.769 -0.835
H -0.703 0.805 -4.064
C -0.129 -2.114 1.746
C 0.042 -0.262 -1.891
H 1.730 1.462 1.607
C 0.515 -1.452 3.768
H 0.750 -1.261 4.798
H -1.831 1.980 -3.374
C -0.178 -2.432 3.139
C 1.553 1.042 0.628
SMILES: C=C(/C=C\N(C)C)c1ccco1

20
C6H11O2P
H -1.235 1.702 -2.008
C -1.957 -2.369 1.290
H 2.417 1.912 -0.658
C -0.154 1.825 -1.983
H 0.122 -2.435 1.274
H 2.752 1.031 -2.163
O -0.670 -0.083 2.571
P 0.619 0.336 -1.234
H 0.088 2.728 -1.421
H -1.394 -0.662 2.851
H -0.556 -1.878 -0.240
H -2.305 -3.247 0.723
H 0.272 1.563 0.938
C -0.398 -0.363 1.270
H 2.965 0.225 -0.606
C 2.353 0.941 -1.153
C 0.130 0.586 0.483
C -0.647 -1.782 0.841
H 0.202 1.939 -3.007
O -2.605 -1.967 2.232
SMILES: CP(C)/C=C(/O)CC=O

41
C15H19N5S2
C 1.455 -1.372 1.320
C -1.441 -2.942 -0.893
C 0.632 3.782 -0.656
H 2.430 1.482 -2.395
C 0.212 4.043 0.680
C 0.352 4.613 -1.754
H -0.354 4.935 0.915
N 0.202 -0.834 1.777
H 0.625 4.854 -3.862
C 1.377 2.621 -0.875
H -2.778 -4.335 1.416
C 1.825 2.355 -2.184
H -0.223 5.519 -1.627
N 1.561 3.131 -3.217
N 1.161 2.092 1.475
C -0.609 -1.770 -0.340
H -3.274 -1.962 -0.393
C -2.818 -2.943 -0.243
N 0.471 3.250 1.681
H -3.468 -3.667 -0.733
S 1.155 -2.197 -0.324
C 1.609 1.786 0.274
H -1.446 -2.583 2.908
H -0.928 -3.878 -0.664
H 2.586 0.250 2.148
H 2.281 0.206 -0.777
H 1.810 -2.167 1.977
C -1.365 -2.762 1.837
C -2.697 -3.259 1.256
N 2.337 0.640 0.130
H -0.425 -0.587 -2.407
C 2.539 -0.303 1.212
H -1.510 -2.866 -1.977
H 3.498 -0.794 1.051
H -3.526 -2.799 1.794
H -1.775 -0.764 1.203
C 0.824 4.245 -2.991
H -0.579 -3.507 1.693
H 0.188 0.172 1.654
S -0.972 -0.218 -1.242
C -0.940 -1.469 1.156
SMILES: S[C@]12CCCC[C@H]1N[C@H](CNc1nncc3ccncc13)S2

41
C15H19N5S2
H -1.664 -3.125 2.046
C 3.123 4.599 2.293
H 3.391 5.132 3.194
S -1.106 -3.736 0.999
N -0.561 2.658 1.933
H -0.968 -3.076 -3.503
H 1.034 -2.373 -2.279
H -3.491 -3.834 -0.737
H 2.339 2.816 -0.984
C -1.813 -4.370 -2.006
C 0.305 2.620 0.941
H -3.093 -2.625 -1.960
C 3.988 4.537 1.227
H 0.727 -3.542 -1.000
N -0.272 3.351 3.071
H 1.044 4.467 4.136
C 0.878 3.951 3.199
C -0.647 -1.893 -1.042
H 0.701 1.558 -0.722
N 0.017 -0.981 -0.128
C -1.795 -2.574 -0.270
C 2.540 3.298 -0.035
H 0.497 -1.543 0.568
C -2.667 -3.345 -1.255
H 4.955 5.018 1.272
H -1.139 -1.287 -1.811
H -2.065 1.666 0.265
H -1.465 -5.129 -1.301
H -2.432 -4.886 -2.739
N 3.708 3.901 0.065
H -0.726 0.019 1.560
H -0.000 -4.499 -3.169
C 0.245 -2.898 -1.739
C 1.584 3.277 1.000
N -0.062 1.954 -0.198
C 1.879 3.954 2.185
C -1.249 1.120 -0.202
C -1.012 -0.193 0.533
C -0.611 -3.728 -2.700
S -2.602 -1.173 0.533
H -1.515 0.916 -1.238
SMILES: S[C@]12CCCC[C@@H]1N[C@@H](CNc1nncc3ccncc13)S2

38
C15H20N2O
H -2.041 1.008 -1.286
H 2.521 1.066 0.977
H -2.480 -5.617 2.684
H 2.874 2.681 0.385
N -2.614 -4.409 1.023
N -0.992 -1.226 0.326
H 2.099 -0.837 -0.766
C 0.421 3.238 -0.765
C -1.039 2.966 -1.191
H 2.796 1.885 -1.951
H 0.450 1.100 -2.455
H -0.158 -2.000 2.825
H -1.917 1.687 0.334
C 2.837 1.151 -1.142
H -2.602 -3.064 -0.528
H -1.429 -1.152 -0.576
H -1.722 3.726 -0.816
C -1.325 -2.372 1.059
C 0.538 0.331 -1.682
H 1.068 3.293 -1.641
H 3.885 0.870 -1.029
O 0.406 -0.153 1.762
H -0.909 -4.129 3.902
C 0.831 2.061 0.133
C -0.038 0.895 -0.373
C -1.262 -3.857 2.918
H 0.507 2.273 1.154
H 0.529 4.183 -0.236
H -1.131 2.968 -2.276
C -0.160 -0.196 0.686
C 2.003 -0.063 -1.534
H 2.367 -0.494 -2.468
C 2.328 1.762 0.160
C -1.394 1.581 -0.618
H -0.058 -0.517 -2.028
C -2.208 -3.277 0.461
C -2.140 -4.690 2.242
C -0.838 -2.672 2.330
SMILES: O=C(Nc1cccnc1)[C@]12CCCC[C@H]1CCC2

26
C11H13NS
C -1.104 -0.399 0.073
H -1.204 -4.451 1.857
C -1.777 -1.513 0.551
H -0.013 4.147 -0.931
N -1.769 -3.625 1.746
H 2.013 0.946 0.108
H -2.634 -3.837 1.279
C 0.357 2.280 0.060
H 0.130 0.554 -2.227
H 0.845 -3.170 1.904
C 0.996 0.951 -0.298
C 1.032 1.027 -1.840
C -1.083 -2.531 1.211
C 1.009 2.525 -2.183
C 0.276 -0.258 0.239
H -1.661 0.381 -0.431
C 0.956 -1.272 0.906
H 0.473 2.731 -3.109
S -0.106 2.689 1.698
C 0.351 3.130 -0.973
H -2.848 -1.595 0.421
C 0.293 -2.397 1.384
H 1.889 0.500 -2.255
H -0.466 1.449 2.055
H 2.021 2.924 -2.303
H 2.025 -1.184 1.057
SMILES: Nc1ccc([C@H]2CCC=C2S)cc1